**Enthalpies of homolysis, computed (isolated molecules, 298.15 K, machine-learned potential, ±0.6 kcal/mol)**

**CS(=O)(=O)C1CCCC(C(N)=O)C1**

| bond | radicals formed | enthalpy of homolysis (kcal/mol) |
| --- | --- | --- |
| N-H | CS(=O)(=O)C1CCCC(C([NH])=O)C1 + [H] (hydrogen atom) | 112.3 |
| C-H | [CH2]S(=O)(=O)C1CCCC(C(N)=O)C1 + [H] (hydrogen atom) | 104.1 |
| C-H | CS(=O)(=O)C1[CH]C(C(N)=O)CCC1 + [H] (hydrogen atom) | 101.0 |
| C-H | CS(=O)(=O)C1C[CH]CC(C(N)=O)C1 + [H] (hydrogen atom) | 99.6 |
| C-N | CS(=O)(=O)C1CCCC([C]=O)C1 + [NH2] (amino radical) | 99.0 |
| C-H | CS(=O)(=O)C1CC[CH]C(C(N)=O)C1 + [H] (hydrogen atom) | 98.6 |
| C-H | CS(=O)(=O)C1[CH]CCC(C(N)=O)C1 + [H] (hydrogen atom) | 97.9 |
| C-H | CS(=O)(=O)[C]1CCCC(C(N)=O)C1 + [H] (hydrogen atom) | 96.9 |
| C-H | CS(=O)(=O)C1CCC[C](C(N)=O)C1 + [H] (hydrogen atom) | 92.2 |
| C-C | CS(=O)(=O)C1C[CH]CCC1 + N[C]=O | 86.8 |
| C-S | C[S](=O)=O + NC(=O)C1C[CH]CCC1 | 72.6 |
| C-S | [CH3] (methyl radical) + NC(=O)C1CCCC([S](=O)=O)C1 | 71.7 |

**CS(=O)(=O)C1CCCC(C2CC2)C1**

| bond | radicals formed | enthalpy of homolysis (kcal/mol) |
| --- | --- | --- |
| C-H | CS(=O)(=O)C1CCCC(C2[CH]C2)C1 + [H] (hydrogen atom) | 110.2 |
| C-H | CS(=O)(=O)C1CCCC([C]2CC2)C1 + [H] (hydrogen atom) | 106.8 |
| C-H | [CH2]S(=O)(=O)C1CCCC(C2CC2)C1 + [H] (hydrogen atom) | 104.3 |
| C-H | CS(=O)(=O)C1[CH]C(C2CC2)CCC1 + [H] (hydrogen atom) | 100.0 |
| C-H | CS(=O)(=O)C1CC[CH]C(C2CC2)C1 + [H] (hydrogen atom) | 99.7 |
| C-H | CS(=O)(=O)C1C[CH]CC(C2CC2)C1 + [H] (hydrogen atom) | 99.5 |
| C-H | CS(=O)(=O)C1[CH]CCC(C2CC2)C1 + [H] (hydrogen atom) | 99.5 |
| C-C | CS(=O)(=O)C1C[CH]CCC1 + [CH]1CC1 | 98.7 |
| C-H | CS(=O)(=O)[C]1CCCC(C2CC2)C1 + [H] (hydrogen atom) | 96.9 |
| C-H | CS(=O)(=O)C1CCC[C](C2CC2)C1 + [H] (hydrogen atom) | 96.3 |
| C-S | C[S](=O)=O + [CH]1CCCC(C2CC2)C1 | 72.6 |
| C-S | [CH3] (methyl radical) + O=[S](=O)C1CCCC(C2CC2)C1 | 72.0 |